**Geometry of C[C@H]1C[C@H](C[Si](C)(C)C)[C@H]1CCCc1ccnnn1, C15H27N3Si, calculated (isolated molecules, Å, at the energy minimum)**

Rotational constants (GHz): 0.401, 0.212, 0.150

46
C15H27N3Si
C -0.2817 0.6574 -1.8859
C -1.0654 1.8760 -1.4348
H -1.8489 2.1040 -2.1649
C 1.4590 -2.8369 2.2363
N -2.6052 -0.3148 3.5729
H 0.9073 -3.6746 1.8060
H 2.6789 -3.4490 -0.7466
H 3.8828 -0.6436 2.2463
C -4.6480 0.6786 3.2693
H -0.9601 -0.1748 -2.0956
C 3.2124 -2.6334 -0.2551
C 0.7245 0.7727 -3.0672
H -0.4022 2.7432 -1.4121
H -0.1204 -0.6830 0.7482
H 0.1052 -1.8311 -0.5541
H 0.6144 2.8707 -3.6226
Si 2.0818 -1.6897 0.9006
H 2.4024 0.3092 2.3392
N -2.3100 -0.1520 2.2970
H 2.7183 0.0270 -2.3172
H 2.1525 2.0900 -3.9898
H 3.6258 -1.9895 -1.0322
H 4.0475 -3.0693 0.2962
C -2.7131 0.5968 0.0496
C -1.6809 1.7229 -0.0469
H 1.3427 0.9643 -0.4779
H 2.2796 -3.2475 2.8268
C 1.6510 -0.1954 -2.2958
H -0.8922 1.5276 0.6827
H -5.5690 0.9854 3.7449
H 3.4252 0.4008 0.9035
C 3.0346 -0.2739 1.6677
H -3.5626 0.8063 -0.6032
N -3.7598 0.0896 4.0749
H -2.2637 -0.3440 -0.2666
H 0.3501 0.4023 -4.0218
H 1.5002 -1.2342 -2.5923
C 1.3433 2.1449 -3.2611
C 0.8715 0.1232 -0.9964
C -4.4060 0.8811 1.9265
H -5.1266 1.3567 1.2770
H -2.1553 2.6621 0.2489
H 0.7844 -2.3108 2.9138
H 1.7648 2.5273 -2.3301
C -3.1818 0.4342 1.4599
C 0.5925 -1.0068 -0.0182